Calculated conformers (gas phase, atoms numbered as in the SMILES, hydrogens last, ±0.1 kcal/mol)

Cl[C@H](Cc1ccncc1)c1ccncc1:

conformer: shape | ΔE (kcal/mol)
1: Cl1-C2-C3-C4 175°; C2-C3-C4-C5 -82°; Cl1-C2-C10-C11 -136° | 0.00
2: Cl1-C2-C3-C4 174°; C2-C3-C4-C5 -87°; Cl1-C2-C10-C11 -133° | 0.03
3: Cl1-C2-C3-C4 -69°; C2-C3-C4-C5 -90°; Cl1-C2-C10-C11 35° | 0.65
4: Cl1-C2-C3-C4 65°; C2-C3-C4-C5 -96°; Cl1-C2-C10-C11 -127° | 1.06

C#Cc1cccc(OCC=C)c1:

1: C6-C7-O8-C9 -180°; C7-O8-C9-C10 -180°; O8-C9-C10-C11 0° | 0.00
2: C6-C7-O8-C9 -180°; C7-O8-C9-C10 178°; O8-C9-C10-C11 125° | 0.09
3: C6-C7-O8-C9 1°; C7-O8-C9-C10 179°; O8-C9-C10-C11 0° | 0.25
4: C6-C7-O8-C9 -6°; C7-O8-C9-C10 81°; O8-C9-C10-C11 1° | 0.31
5: C6-C7-O8-C9 0°; C7-O8-C9-C10 178°; O8-C9-C10-C11 125° | 0.36